Conformers of c1csc(CCC[C@@H]2CN[C@H]3CCCNC[C@@H]23)c1 (calculated, isolated molecules, atoms numbered as in the SMILES, hydrogens last, from a machine-learned potential, ±0.4 kJ/mol)

conformer: shape, ΔE (kJ/mol)
- 1: S3-C4-C5-C6 -63°; C4-C5-C6-C7 -54°; C5-C6-C7-C8 -59°; C6-C7-C8-C9 -63°, 0.00
- 2: S3-C4-C5-C6 61°; C4-C5-C6-C7 60°; C5-C6-C7-C8 -177°; C6-C7-C8-C9 -176°, 0.54
- 3: S3-C4-C5-C6 78°; C4-C5-C6-C7 178°; C5-C6-C7-C8 -177°; C6-C7-C8-C9 -64°, 3.18
- 4: S3-C4-C5-C6 -57°; C4-C5-C6-C7 -64°; C5-C6-C7-C8 158°; C6-C7-C8-C9 53°, 4.52
- 5: S3-C4-C5-C6 60°; C4-C5-C6-C7 61°; C5-C6-C7-C8 -175°; C6-C7-C8-C9 -173°, 6.21